# Geometry, calculated (gas phase, Å, at the energy minimum)

## C=C[C@@H](NC1(C=C)CCC1)[C@@H]1C[C@H](C(=O)OC)c2nn[nH]c21, C16H22N4O2

44
C=C[C@@H](NC1(C=C)CCC1)[C@@H]1C[C@H](C(=O)OC)c2nn[nH]c21 C16H22N4O2
O 1.077 2.032 -0.796
C 1.533 3.435 -2.960
H 3.119 0.020 -2.270
C 1.568 -0.179 3.534
N -0.181 -2.457 -1.630
H -1.259 0.258 -1.195
C -2.151 1.490 0.974
H -3.169 1.822 -1.009
H 3.546 -0.834 -0.149
C 1.735 1.508 -1.665
C 1.508 -1.541 0.218
H -1.933 -0.649 2.977
C -1.526 0.067 0.963
C 0.787 -1.713 -1.070
H 2.044 -2.454 0.489
H -4.002 0.711 0.095
N -0.401 -2.064 -2.910
H -3.540 -1.898 0.679
H 2.209 -0.258 4.400
C 0.609 -1.165 1.421
H -2.436 -1.018 -0.846
C 2.538 -0.425 -0.180
H 2.042 -2.089 2.825
H 1.904 3.786 -3.915
C -3.194 -1.705 1.685
C -2.239 -0.812 1.947
H 0.998 0.728 3.388
H 0.448 3.396 -2.959
H -0.127 -1.970 1.526
C 1.468 -1.181 2.664
N 0.423 -1.085 -3.175
O 2.070 2.114 -2.803
H -2.631 1.811 1.897
H 0.372 0.756 0.695
H 1.872 4.076 -2.152
H 2.503 0.397 0.532
C 1.162 -0.861 -2.060
N -0.112 0.082 1.276
C -2.039 -0.063 -0.506
C 2.242 0.083 -1.627
H -1.394 2.217 0.680
C -3.031 1.083 -0.225
H -0.747 -3.193 -1.248
H -3.669 -2.256 2.484

Rotational constants (GHz): 0.364, 0.242, 0.234

## C=C[C@@H](NC1(C=C)CCC1)[C@H]1C[C@H](C(=O)OC)c2nn[nH]c21, C16H22N4O2

44
C=C[C@@H](NC1(C=C)CCC1)[C@H]1C[C@H](C(=O)OC)c2nn[nH]c21 C16H22N4O2
H -0.447 2.258 -6.831
C 0.358 1.073 -0.938
O 0.435 -0.246 -4.282
H -2.454 -2.434 1.017
O -0.765 1.518 -4.985
C 1.964 -0.062 3.500
H -0.195 0.493 -6.699
N -0.002 3.063 -1.866
H -2.128 1.163 -2.970
C -0.456 -2.434 0.355
H -1.821 -2.303 4.398
H -0.321 1.495 2.126
N 0.848 3.231 -0.885
H 1.017 1.607 -6.042
H 2.883 -0.444 3.057
H 2.154 1.854 2.438
C -0.167 -0.964 0.473
C -1.326 -1.439 3.978
H -1.045 -0.456 0.882
H 0.980 -0.920 -1.338
H 1.921 -0.345 4.550
H -1.773 -4.073 0.499
N 0.974 -0.651 1.349
C 1.628 1.430 3.290
H 0.364 -3.039 -0.025
C -0.044 1.458 -6.221
C -1.623 -3.011 0.633
C 0.171 1.022 2.974
H -1.840 -0.491 4.056
C -1.119 0.809 -2.767
H 0.328 -2.530 3.322
N 1.080 2.018 -0.323
C -0.319 1.745 -1.908
C 0.117 -0.393 -0.919
C 0.649 -0.437 2.767
H -2.010 -0.512 -1.306
H 1.664 -1.393 1.281
H -1.055 -1.376 -2.511
H 1.690 1.933 0.470
C -0.139 -1.551 3.384
C -0.396 0.605 -4.081
C -1.094 -0.480 -1.898
H -0.458 1.121 3.855
H 1.773 2.089 4.141

Rotational constants (GHz): 0.546, 0.169, 0.141

## C=C[C@@H](N[C@H]1CCSC1)[C@@H]1CCC[C@@H]1C, C13H23NS

38
C=C[C@@H](N[C@H]1CCSC1)[C@@H]1CCC[C@@H]1C C13H23NS
C 0.686 1.868 1.916
H 1.444 3.954 -0.809
H -2.820 -0.587 1.803
H -1.410 -1.061 -3.312
H -0.308 -0.691 1.708
H -1.977 0.831 1.144
H 0.807 -2.873 1.725
H 1.163 -0.071 -0.725
C -0.976 -1.641 -0.080
C 1.065 2.994 -0.467
H -2.846 0.338 -2.058
H -3.029 -1.472 -0.549
H -1.469 1.020 -1.198
H -1.090 -2.839 -1.862
S -0.016 3.262 0.973
C 1.169 -2.065 1.097
C 1.522 1.046 0.936
C -0.547 -1.957 -1.521
C 2.427 -2.107 0.662
N 0.670 0.188 0.122
C -2.232 -0.770 -0.282
C 2.178 2.076 0.025
H 2.277 0.482 1.497
C -0.953 -0.736 -2.378
H 3.082 -2.925 0.925
H -0.085 -0.136 -2.649
H 2.904 2.650 0.602
H -1.256 -2.561 0.440
H 0.492 2.526 -1.265
C -2.691 0.039 0.918
H -3.648 0.518 0.709
C 0.145 -1.005 0.763
H 0.514 -2.198 -1.596
H 2.841 -1.327 0.036
H 2.705 1.602 -0.806
H -0.123 1.290 2.357
H 1.317 2.250 2.717
C -1.933 0.088 -1.519

Rotational constants (GHz): 0.690, 0.446, 0.360